Computed conformers of CP(C)c1ncc(NC(=O)[C@]23CC[C@H]2SCNC3)o1 (gas phase, atoms numbered as in the SMILES, hydrogens last, from a machine-learned potential, ±0.1 kcal/mol)

conformer: shape | ΔE (kcal/mol)
1: C1-P2-C4-N5 -14°; C6-C7-N8-C9 -1°; C7-N8-C9-O10 0°; N8-C9-C11-C12 152° | 0.00
2: C1-P2-C4-N5 -8°; C6-C7-N8-C9 0°; C7-N8-C9-O10 0°; N8-C9-C11-C12 152° | 1.49
3: C1-P2-C4-N5 -15°; C6-C7-N8-C9 -2°; C7-N8-C9-O10 2°; N8-C9-C11-C12 -39° | 1.81
4: C1-P2-C4-N5 9°; C6-C7-N8-C9 0°; C7-N8-C9-O10 0°; N8-C9-C11-C12 -45°; C9 on C11 equatorial; C12 on C11 axial; C13 on C14 axial | 3.48
5: C1-P2-C4-N5 -70°; C6-C7-N8-C9 0°; C7-N8-C9-O10 2°; N8-C9-C11-C12 -51°; C9 on C11 equatorial; C12 on C11 axial; C13 on C14 axial | 3.73